A molecule relaxed and distorted: calculated positions (pm); atoms in the order of the SMILES, hydrogens last

CC/C=C/C=C\C=C\c1ccc([N+](=O)[O-])cc1:

338 zJ higher:
atom x y z
C1 395.9 -256.6 -359.3
C2 371.4 -119.1 -303.8
C3 228.8 -67.1 -347.9
C4 142.0 -36.3 -254.9
C5 1.1 10.1 -294.2
C6 -93.4 44.4 -204.6
C7 -93.3 47.7 -61.3
C8 -187.0 82.0 10.2
C9 -198.5 82.3 150.0
C10 -312.8 121.3 224.2
C11 -318.8 119.5 359.9
C12 -209.3 96.3 439.9
N13 -217.3 96.6 583.0
O14 -326.0 131.1 636.0
O15 -119.6 71.7 642.0
C16 -87.6 62.0 374.0
C17 -80.7 61.7 233.1
H18 374.8 -267.3 -471.4
H19 492.4 -296.6 -342.0
H20 322.4 -327.3 -306.4
H21 443.9 -50.0 -365.1
H22 384.4 -110.9 -203.4
H23 207.0 -71.6 -458.0
H24 168.3 -40.3 -145.7
H25 -17.8 10.4 -404.5
H26 -183.9 73.8 -255.7
H27 0.6 17.5 -20.9
H28 -288.0 124.0 -32.7
H29 -399.2 155.1 164.7
H30 -408.0 154.0 416.6
H31 0.0 40.2 434.0
H32 10.0 33.5 187.7

Relaxed:
atom x y z
C1 391.7 -263.2 -359.6
C2 367.6 -120.3 -311.3
C3 230.7 -71.9 -345.6
C4 137.5 -35.4 -256.2
C5 5.3 9.9 -294.5
C6 -94.1 47.6 -211.0
C7 -87.3 48.9 -66.9
C8 -190.7 87.3 10.5
C9 -193.2 90.5 156.5
C10 -312.6 124.6 221.1
C11 -321.6 128.1 359.5
C12 -208.8 97.2 433.6
N13 -216.9 100.2 579.8
O14 -323.9 131.1 630.2
O15 -116.1 71.3 642.8
C16 -88.3 63.5 373.6
C17 -81.1 60.5 235.4
H18 376.5 -270.8 -467.2
H19 493.4 -295.4 -337.6
H20 322.7 -332.2 -311.3
H21 441.6 -54.2 -357.2
H22 382.3 -114.3 -203.3
H23 205.4 -68.2 -451.3
H24 162.7 -39.6 -150.8
H25 -14.1 13.4 -401.0
H26 -188.0 79.7 -254.6
H27 5.0 16.6 -20.2
H28 -282.6 118.1 -38.5
H29 -399.8 148.1 161.6
H30 -413.5 153.8 409.8
H31 -2.7 40.5 435.0
H32 12.8 34.7 188.8